Geometry (calculated, gas phase, Å, at the energy minimum)

CCC#C[C@@H](O)c1csnc1/C(O)=N/c1cnsn1, C11H10N4O2S2:

Rotational constants (GHz): 0.530, 0.213, 0.187

29
C11H10N4O2S2
C -1.729 -0.486 1.599
C 2.165 0.158 0.273
C -0.904 1.974 1.124
N -1.242 3.249 1.217
C 0.401 1.642 0.519
H 1.225 -1.742 -1.989
C -1.852 1.022 1.613
H 0.702 -1.630 -3.671
H 0.552 -0.231 -2.603
H 0.081 -0.545 2.178
H -0.995 -2.863 -2.315
H 2.388 -1.834 1.245
H 1.678 2.194 -0.736
C 2.762 -1.111 0.537
S 4.090 -0.060 -1.138
C -1.499 -0.974 0.228
H -2.673 -0.895 1.958
O 0.808 2.499 -0.398
S -2.715 3.364 1.914
H -3.836 1.269 2.527
C -0.927 -1.776 -2.252
H -1.663 -1.375 -2.950
C 0.475 -1.316 -2.654
N 2.825 0.850 -0.653
C -2.943 1.693 2.097
C -1.274 -1.351 -0.897
N 3.835 -1.354 -0.182
O -0.745 -0.939 2.505
N 1.008 0.569 0.904

CCC#Cc1ccc(C(=O)OC)n1C(C)=O, C12H13NO3:

Rotational constants (GHz): 1.252, 0.278, 0.235

29
C12H13NO3
H 5.307 -0.309 1.002
O 3.601 -1.493 1.052
H -4.145 0.673 -3.069
C 1.508 -1.035 0.175
H -4.208 1.955 -0.286
C 2.706 -0.519 0.826
H -4.894 -0.037 -1.655
N 0.411 -0.228 -0.074
C -4.083 0.615 -1.982
O -0.386 1.904 -0.174
C -2.803 0.017 -1.614
H 4.627 -0.588 2.613
H -0.359 -2.906 -1.791
C 0.099 -2.152 -1.175
H -5.195 2.444 -1.668
C -4.243 2.008 -1.372
C -0.456 -0.915 -0.905
H -0.742 1.398 2.404
H 2.056 -3.019 -0.537
O 2.891 0.642 1.116
C 4.822 -1.040 1.645
H 0.624 0.264 2.465
H -3.438 2.662 -1.700
H 0.911 1.997 2.223
C 0.088 1.046 0.516
C -1.718 -0.403 -1.287
C 0.245 1.169 2.004
H 5.437 -1.926 1.752
C 1.335 -2.222 -0.505